**Computed reaction enthalpies from bond strengths (isolated molecules, 298.15 K, bond dissociation enthalpies in kJ/mol, ±3 kJ/mol)**

CC(=O)OCC=Cc1cccc(C(C)C)c1 + chlorine, ClCl → chloromethane, CCl + CC(=O)OCC=Cc1cccc(C(C)Cl)c1
Broken: C-C in CC(=O)OCC=Cc1cccc(C(C)C)c1 321.3, Cl-Cl in chlorine, ClCl 242.0
Formed: C-Cl in chloromethane, CCl 349.7, C-Cl in CC(=O)OCC=Cc1cccc(C(C)Cl)c1 303.6
ΔH = 563.3 - 653.3 = -90.0 kJ/mol

CC(=O)OCC=Cc1cccc(CO)c1 + hydrogen, [H][H] → OCC=Cc1cccc(CO)c1 + acetaldehyde, CC=O
Broken: O-C in CC(=O)OCC=Cc1cccc(CO)c1 419.7, H-H in hydrogen, [H][H] 435.4
Formed: O-H in OCC=Cc1cccc(CO)c1 442.4, C-H in acetaldehyde, CC=O 372.9
ΔH = 855.1 - 815.3 = 39.8 kJ/mol

CC(=O)OCC=Cc1cccc(Cl)c1 + hydrogen chloride, Cl → ClCC=Cc1cccc(Cl)c1 + acetic acid, CC(=O)O
Broken: C-O in CC(=O)OCC=Cc1cccc(Cl)c1 289.6, Cl-H in hydrogen chloride, Cl 431.1
Formed: C-Cl in ClCC=Cc1cccc(Cl)c1 271.3, O-H in acetic acid, CC(=O)O 457.3
ΔH = 720.7 - 728.6 = -7.9 kJ/mol